Calculated bond strengths of CC(=O)C(N)C(=O)NCCl (gas phase, 298.15 K, some bonds left out, ±0.02 eV)

bond: radicals formed | bond dissociation enthalpy (eV)
- N-H: CC(=O)C(N)C(=O)[N]CCl + [H] | 4.961
- N-H: CC(=O)C([NH])C(=O)NCCl + [H] | 4.448
- C-N: CC(=O)C(N)[C]=O + [NH]CCl | 4.404
- C-N: CC(=O)C(N)C([NH])=O + [CH2]Cl | 4.244
- C-H: [CH2]C(=O)C(N)C(=O)NCCl + [H] | 4.149
- C-H: CC(=O)C(N)C(=O)N[CH]Cl + [H] | 4.094
- C-C: [CH3] + NC([C]=O)C(=O)NCCl | 3.862
- C-N: CC(=O)[CH]C(=O)NCCl + [NH2] | 3.467
- C-Cl: [CH2]NC(=O)C(N)C(C)=O + [Cl] | 3.358
- C-H: CC(=O)[C](N)C(=O)NCCl + [H] | 3.148
- C-C: C[C]=O + N[CH]C(=O)NCCl | 2.981